# Enthalpies of isomers, calculated (isolated molecules, 298.15 K, from a machine-learned potential, ±0.9 kJ/mol)

## C9H11BrO2

| isomer | enthalpy above the lowest of these (kJ/mol) |
| --- | --- |
| O[C@H](Br)[C@@H](O)Cc1ccccc1 | 0.0 |
| O[C@@H](Br)[C@@H](O)Cc1ccccc1 | 0.2 |

## C6H11NO3

| isomer | enthalpy above the lowest of these (kJ/mol) |
| --- | --- |
| NCC(=O)/C=C\[C@@H](O)CO | 0.0 |
| NCC(=O)/C=C/[C@@H](O)CO | 1.7 |